Proton affinities, computed (isolated molecules, 298.15 K, ±0.02 eV):

ONC1CCC(F)CN1

ion formed,atom,proton affinity (eV)
ONC1CCC(F)C[NH2+]1,N,9.772

C1NCC2CCC2N1

ion formed,atom,proton affinity (eV)
C1NCC2CCC2[NH2+]1,N,9.921
C1NC2CCC2C[NH2+]1,N,9.913

C=CC(C=C)OCC=C[SiH3]

ion formed,atom,proton affinity (eV)
C=CC(C=C)[OH+]CC=C[SiH3],O,8.710

C=Cc1cccnc1SC

ion formed,atom,proton affinity (eV)
C=Cc1ccc[nH+]c1SC,N,9.770
C=Cc1cccnc1[SH+]C,S,8.692

CC(C)(C)CN=CCS

ion formed,atom,proton affinity (eV)
CC(C)(C)C[NH+]=CCS,N,9.728

CC(C)(C)C1CCCCO1

ion formed,atom,proton affinity (eV)
CC(C)(C)C1CCCC[OH+]1,O,8.827

C#CCOC(=O)c1cccc(S)c1

ion formed,atom,proton affinity (eV)
C#CCOC(=[OH+])c1cccc(S)c1,O,8.740
C#CCOC(=O)c1cccc([SH2+])c1,S,8.113
C#CC[OH+]C(=O)c1cccc(S)c1,O,7.790